**Calculated bonds broken and formed (isolated molecules, 298.15 K, bond dissociation enthalpies in kJ/mol, ±2 kJ/mol)**

CSCC(=O)c1cccc(C(C)(C)C)c1 + Cl -> CSCC(=O)c1cccc(Cl)c1 + CC(C)C
Broken: C-C in CSCC(=O)c1cccc(C(C)(C)C)c1 413.3, Cl-H in Cl 431.1
Formed: C-Cl in CSCC(=O)c1cccc(Cl)c1 403.7, C-H in CC(C)C 404.9
ΔH = 844.4 - 808.6 = 35.8 kJ/mol

Nc1cnc(O)cn1 + N -> NN + Oc1cnccn1
Broken: N-C in Nc1cnc(O)cn1 436.9, N-H in N 448.6
Formed: N-N in NN 273.5, C-H in Oc1cnccn1 459.0
ΔH = 885.5 - 732.5 = 153.0 kJ/mol

C=Cc1ccc(C=O)s1 + O -> C=CO + O=Cc1cccs1
Broken: C-C in C=Cc1ccc(C=O)s1 509.5, O-H in O 496.4
Formed: C-O in C=CO 458.8, C-H in O=Cc1cccs1 491.0
ΔH = 1005.9 - 949.8 = 56.1 kJ/mol